Conformers, computed (gas phase, atoms numbered as in the SMILES, hydrogens last, ±0.4 kJ/mol)

**CC(=O)O[C@@H]1CCN(Cc2ccccc2)C(=O)C1**

{"conformer": "1", "shape": "C1-C2-O4-C5 178°; C2-O4-C5-C6 -75°; C7-N8-C9-C10 -66°; N8-C9-C10-C11 112°", "delta_e_kj_per_mol": 0.00}
{"conformer": "2", "shape": "C1-C2-O4-C5 -177°; C2-O4-C5-C6 -162°; C7-N8-C9-C10 -70°; N8-C9-C10-C11 109°", "delta_e_kj_per_mol": 1.39}
{"conformer": "3", "shape": "C1-C2-O4-C5 -180°; C2-O4-C5-C6 -79°; C7-N8-C9-C10 76°; N8-C9-C10-C11 65°", "delta_e_kj_per_mol": 2.43}
{"conformer": "4", "shape": "C1-C2-O4-C5 179°; C2-O4-C5-C6 -81°; C7-N8-C9-C10 -78°; N8-C9-C10-C11 -68°", "delta_e_kj_per_mol": 2.86}
{"conformer": "5", "shape": "C1-C2-O4-C5 179°; C2-O4-C5-C6 -81°; C7-N8-C9-C10 69°; N8-C9-C10-C11 -109°", "delta_e_kj_per_mol": 3.01}

**CC[C@@H](CNC(C)=O)c1nc(F)c(N)c([C@H](CO)C(C)C)n1**

{"conformer": "1", "shape": "C1-C2-C3-C4 64°; C2-C3-C4-N5 65°; C3-C4-N5-C6 93°; C4-N5-C6-C7 -170°; C2-C3-C9-N10 -27°; hydrogen bond N14-H···O18 2.26 Å; hydrogen bond O18-H···O8 1.94 Å", "delta_e_kj_per_mol": 0.00}
{"conformer": "2", "shape": "C1-C2-C3-C4 172°; C2-C3-C4-N5 67°; C3-C4-N5-C6 91°; C4-N5-C6-C7 -169°; C2-C3-C9-N10 -30°; hydrogen bond O18-H···O8 1.90 Å", "delta_e_kj_per_mol": 0.39}
{"conformer": "3", "shape": "C1-C2-C3-C4 -46°; C2-C3-C4-N5 -173°; C3-C4-N5-C6 86°; C4-N5-C6-C7 16°; C2-C3-C9-N10 -28°; hydrogen bond O18-H···O8 1.85 Å", "delta_e_kj_per_mol": 16.33}
{"conformer": "4", "shape": "C1-C2-C3-C4 64°; C2-C3-C4-N5 -179°; C3-C4-N5-C6 87°; C4-N5-C6-C7 -173°; C2-C3-C9-N10 69°; hydrogen bond N14-H···O18 1.95 Å", "delta_e_kj_per_mol": 19.67}
{"conformer": "5", "shape": "C1-C2-C3-C4 176°; C2-C3-C4-N5 -67°; C3-C4-N5-C6 103°; C4-N5-C6-C7 -180°; C2-C3-C9-N10 -64°; hydrogen bond O18-H···N22 2.03 Å", "delta_e_kj_per_mol": 22.00}

**COC(=O)N1CC[C@@H](C)C1**

{"conformer": "1", "shape": "C1-O2-C3-O4 0°; O2-C3-N5-C6 -178°", "delta_e_kj_per_mol": 0.00}
{"conformer": "2", "shape": "C1-O2-C3-O4 1°; O2-C3-N5-C6 0°", "delta_e_kj_per_mol": 0.04}
{"conformer": "3", "shape": "C1-O2-C3-O4 -1°; O2-C3-N5-C6 -2°", "delta_e_kj_per_mol": 1.82}

**C=C(C)/C=C\OCC(=C)c1ccc(Cl)cc1**

{"conformer": "1", "shape": "C1-C2-C4-C5 176°; C4-C5-O6-C7 151°; C5-O6-C7-C8 -69°; O6-C7-C8-C9 125°; C7-C8-C10-C11 -44°", "delta_e_kj_per_mol": 0.00}
{"conformer": "2", "shape": "C1-C2-C4-C5 176°; C4-C5-O6-C7 169°; C5-O6-C7-C8 -74°; O6-C7-C8-C9 107°; C7-C8-C10-C11 -154°", "delta_e_kj_per_mol": 2.73}
{"conformer": "3", "shape": "C1-C2-C4-C5 -177°; C4-C5-O6-C7 -169°; C5-O6-C7-C8 175°; O6-C7-C8-C9 130°; C7-C8-C10-C11 -29°", "delta_e_kj_per_mol": 3.64}
{"conformer": "4", "shape": "C1-C2-C4-C5 -179°; C4-C5-O6-C7 179°; C5-O6-C7-C8 170°; O6-C7-C8-C9 103°; C7-C8-C10-C11 -152°", "delta_e_kj_per_mol": 5.10}
{"conformer": "5", "shape": "C1-C2-C4-C5 179°; C4-C5-O6-C7 166°; C5-O6-C7-C8 174°; O6-C7-C8-C9 -3°; C7-C8-C10-C11 -43°", "delta_e_kj_per_mol": 6.66}

**CC#CNC(=S)NC(=O)OC**

{"conformer": "1", "shape": "C3-N4-C5-S6 0°; N4-C5-N7-C8 0°; C5-N7-C8-O9 0°; N7-C8-O10-C11 180°; hydrogen bond N4-H···O9 1.85 Å", "delta_e_kj_per_mol": 0.00}
{"conformer": "2", "shape": "C3-N4-C5-S6 0°; N4-C5-N7-C8 0°; C5-N7-C8-O9 -180°; N7-C8-O10-C11 180°", "delta_e_kj_per_mol": 20.44}
{"conformer": "3", "shape": "C3-N4-C5-S6 -180°; N4-C5-N7-C8 180°; C5-N7-C8-O9 0°; N7-C8-O10-C11 -180°", "delta_e_kj_per_mol": 29.33}
{"conformer": "4", "shape": "C3-N4-C5-S6 0°; N4-C5-N7-C8 -1°; C5-N7-C8-O9 1°; N7-C8-O10-C11 0°; hydrogen bond N4-H···O9 1.81 Å", "delta_e_kj_per_mol": 29.89}
{"conformer": "5", "shape": "C3-N4-C5-S6 180°; N4-C5-N7-C8 -180°; C5-N7-C8-O9 -180°; N7-C8-O10-C11 -180°", "delta_e_kj_per_mol": 30.22}

**O=C(/C=C(/O)[SiH3])CCF**

{"conformer": "1", "shape": "O1-C2-C3-C4 0°; C3-C4-O5-H11 180°; O1-C2-C7-C8 0°; C2-C7-C8-F9 -180°", "delta_e_kj_per_mol": 0.00}
{"conformer": "2", "shape": "O1-C2-C3-C4 0°; C3-C4-O5-H11 180°; O1-C2-C7-C8 32°; C2-C7-C8-F9 71°", "delta_e_kj_per_mol": 1.05}
{"conformer": "3", "shape": "O1-C2-C3-C4 0°; C3-C4-O5-H11 0°; O1-C2-C7-C8 0°; C2-C7-C8-F9 180°", "delta_e_kj_per_mol": 9.23}
{"conformer": "4", "shape": "O1-C2-C3-C4 -1°; C3-C4-O5-H11 -1°; O1-C2-C7-C8 -100°; C2-C7-C8-F9 -69°", "delta_e_kj_per_mol": 11.76}